Enthalpies of isomers, calculated (gas phase, 298.15 K)

C10H13NO2 (±0.02 eV)

| isomer | relative enthalpy (eV) |
| --- | --- |
| CC(=O)ONCc1ccc(C)cc1 | 1.834 |
| C=C[C@H](O)[C@@H](O)Cc1ccncc1 | 1.662 |
| c1nc2c(o1)CO[C@H]1CCCC[C@@H]21 | 1.310 |
| CC(C)N(C(=O)O)c1ccccc1 | 0.000 |

C13H18N6O3S (±0.04 eV)

| isomer | relative enthalpy (eV) |
| --- | --- |
| CCOc1ncccc1/C(=C\CN(CNO)c1nnon1)SC | 1.932 |
| C[C@](COCc1nn[nH]n1)(CS(N)(=O)=O)N1Cc2ccccc21 | 0.000 |

C6H8BNO3 (±0.009 eV)

| isomer | relative enthalpy (eV) |
| --- | --- |
| OB(O)C/N=C\c1ccco1 | 0.128 |
| OB(O)C/N=C/c1ccco1 | 0.000 |

C7H14O2Si (±0.02 eV)

| isomer | relative enthalpy (eV) |
| --- | --- |
| O=C(CC1CCC1)[C@H](O)[SiH3] | 0.544 |
| C#CCC(O)(O)[Si](C)(C)C | 0.000 |

C8H5F3N4O3S (±0.04 eV)

| isomer | relative enthalpy (eV) |
| --- | --- |
| ONc1cc(OC(F)(F)F)ccc1Sc1nnon1 | 4.291 |
| O=S(=O)(Nc1nnon1)c1cccc(C(F)(F)F)c1 | 2.887 |
| OCc1c(OC(F)(F)F)ccnc1Oc1nnns1 | 1.896 |
| NS(=O)(=O)c1ccc2c(OC(F)(F)F)ncnc2n1 | 0.000 |

C11H10ClF3O3 (±0.03 eV)

| isomer | relative enthalpy (eV) |
| --- | --- |
| O=C(COC(F)(F)F)C[C@H](O)c1ccc(Cl)cc1 | 0.514 |
| O=C(OCCCl)OCc1ccc(C(F)(F)F)cc1 | 0.000 |

C10H10N2O3S (±0.011 eV)

| isomer | relative enthalpy (eV) |
| --- | --- |
| C[S@](=O)[C@@H]1C(=O)NC(=O)[C@@H]1c1ccncc1 | 0.158 |
| C[S@](=O)[C@H]1C(=O)NC(=O)[C@H]1c1ccncc1 | 0.071 |
| C[S@](=O)[C@H]1C(=O)NC(=O)[C@@H]1c1ccncc1 | 0.033 |
| C[S@](=O)[C@@H]1C(=O)NC(=O)[C@H]1c1ccncc1 | 0.000 |

C16H19ClO (±0.012 eV)

| isomer | relative enthalpy (eV) |
| --- | --- |
| C=C[C@H](OC/C=C\c1ccc(Cl)cc1)C1CCC1 | 0.055 |
| C=C[C@H](OC/C=C/c1ccc(Cl)cc1)C1CCC1 | 0.000 |